Effects of one substituent (calculated, gas phase, 298.15 K, ±2 kJ/mol)

Bond dissociation enthalpy

substituent: molecule; product; bond dissociation enthalpy (kJ/mol)
- benzyl: CC(=O)Nc1cccc(Cc2ccccc2)n1; CC(=O)Nc1c[c]cc(Cc2ccccc2)n1 + [H]; 467.9
- aminomethyl: CC(=O)Nc1cccc(CN)n1; CC(=O)Nc1c[c]cc(CN)n1 + [H]; 468.3
- tert-butyl: CC(=O)Nc1cccc(C(C)(C)C)n1; CC(=O)Nc1c[c]cc(C(C)(C)C)n1 + [H]; 468.8
- dimethylamino: CC(=O)Nc1cccc(N(C)C)n1; CC(=O)Nc1c[c]cc(N(C)C)n1 + [H]; 469.0
- isopropyl: CC(=O)Nc1cccc(C(C)C)n1; CC(=O)Nc1c[c]cc(C(C)C)n1 + [H]; 469.3
- ethyl: CCc1cccc(NC(C)=O)n1; CCc1c[c]cc(NC(C)=O)n1 + [H]; 469.5
- cyclopropyl: CC(=O)Nc1cccc(C2CC2)n1; CC(=O)Nc1c[c]cc(C2CC2)n1 + [H]; 469.5
- H: 2-acetamidopyridine, CC(=O)Nc1ccccn1; CC(=O)Nc1c[c]ccn1 + [H]; 470.0
- methylthio: CSc1cccc(NC(C)=O)n1; CSc1c[c]cc(NC(C)=O)n1 + [H]; 470.1
- phenyl: CC(=O)Nc1cccc(-c2ccccc2)n1; CC(=O)Nc1c[c]cc(-c2ccccc2)n1 + [H]; 470.1
- amino: CC(=O)Nc1cccc(N)n1; CC(=O)Nc1c[c]cc(N)n1 + [H]; 470.2
- vinyl: C=Cc1cccc(NC(C)=O)n1; C=Cc1c[c]cc(NC(C)=O)n1 + [H]; 470.4
- acetyl: CC(=O)Nc1cccc(C(C)=O)n1; CC(=O)Nc1c[c]cc(C(C)=O)n1 + [H]; 470.5
- mercapto: CC(=O)Nc1cccc(S)n1; CC(=O)Nc1c[c]cc(S)n1 + [H]; 470.8
- hydroxymethyl: CC(=O)Nc1cccc(CO)n1; CC(=O)Nc1c[c]cc(CO)n1 + [H]; 470.9
- formyl: CC(=O)Nc1cccc(C=O)n1; CC(=O)Nc1c[c]cc(C=O)n1 + [H]; 471.1
- carbamoyl: CC(=O)Nc1cccc(C(N)=O)n1; CC(=O)Nc1c[c]cc(C(N)=O)n1 + [H]; 471.2
- acetamido: CC(=O)Nc1cccc(NC(C)=O)n1; CC(=O)Nc1c[c]cc(NC(C)=O)n1 + [H]; 471.2
- methoxy: COc1cccc(NC(C)=O)n1; COc1c[c]cc(NC(C)=O)n1 + [H]; 471.2
- bromo: CC(=O)Nc1cccc(Br)n1; CC(=O)Nc1c[c]cc(Br)n1 + [H]; 471.3
- ethynyl: C#Cc1cccc(NC(C)=O)n1; C#Cc1c[c]cc(NC(C)=O)n1 + [H]; 471.5
- methoxycarbonyl: COC(=O)c1cccc(NC(C)=O)n1; COC(=O)c1c[c]cc(NC(C)=O)n1 + [H]; 471.5
- hydroxy: CC(=O)Nc1cccc(O)n1; CC(=O)Nc1c[c]cc(O)n1 + [H]; 471.8
- methylsulfonyl: CC(=O)Nc1cccc(S(C)(=O)=O)n1; CC(=O)Nc1c[c]cc(S(C)(=O)=O)n1 + [H]; 471.8
- chloro: CC(=O)Nc1cccc(Cl)n1; CC(=O)Nc1c[c]cc(Cl)n1 + [H]; 472.0
- carboxy: CC(=O)Nc1cccc(C(=O)O)n1; CC(=O)Nc1c[c]cc(C(=O)O)n1 + [H]; 472.5
- acetoxy: CC(=O)Nc1cccc(OC(C)=O)n1; CC(=O)Nc1c[c]cc(OC(C)=O)n1 + [H]; 472.5
- trifluoromethyl: CC(=O)Nc1cccc(C(F)(F)F)n1; CC(=O)Nc1c[c]cc(C(F)(F)F)n1 + [H]; 472.9
- cyano: CC(=O)Nc1cccc(C#N)n1; CC(=O)Nc1c[c]cc(C#N)n1 + [H]; 473.3
- fluoro: CC(=O)Nc1cccc(F)n1; CC(=O)Nc1c[c]cc(F)n1 + [H]; 473.3
- nitro: CC(=O)Nc1cccc([N+](=O)[O-])n1; CC(=O)Nc1c[c]cc([N+](=O)[O-])n1 + [H]; 474.0

- silyl: [SiH3]c1ccc(C2CCC2)cc1; [SiH3]c1[c]cc(C2CCC2)cc1 + [H]; 464.5
- 4-pyridyl: c1cc(-c2ccc(C3CCC3)cc2)ccn1; [c]1cc(C2CCC2)ccc1-c1ccncc1 + [H]; 469.6
- methyl: (4-methylphenyl)cyclobutane, Cc1ccc(C2CCC2)cc1; Cc1[c]cc(C2CCC2)cc1 + [H]; 469.7
- H: cyclobutylbenzene, c1ccc(C2CCC2)cc1; [c]1cccc(C2CCC2)c1 + [H]; 470.2
- difluoromethyl: FC(F)c1ccc(C2CCC2)cc1; FC(F)c1[c]cc(C2CCC2)cc1 + [H]; 472.0
- propynyl: CC#Cc1ccc(C2CCC2)cc1; CC#Cc1[c]cc(C2CCC2)cc1 + [H]; 474.9
- carboxy: O=C(O)c1ccc(C2CCC2)cc1; O=C(O)c1[c]cc(C2CCC2)cc1 + [H]; 475.5
- trifluoromethyl: (4-(trifluoromethyl)phenyl)cyclobutane, FC(F)(F)c1ccc(C2CCC2)cc1; FC(F)(F)c1[c]cc(C2CCC2)cc1 + [H]; 476.5

Deprotonation enthalpy

substituent: molecule; product; deprotonation enthalpy (kJ/mol)
- nitro: CC(C)(C)N1CCC([N+](=O)[O-])CC1=O; CC(C)(C)N1CCC([N+](=O)[O-])[CH-]C1=O; 1489.1
- methylsulfonyl: CC(C)(C)N1CCC(S(C)(=O)=O)CC1=O; CC(C)(C)N1CCC(S(C)(=O)=O)[CH-]C1=O; 1492.2
- cyano: CC(C)(C)N1CCC(C#N)CC1=O; CC(C)(C)N1CCC(C#N)[CH-]C1=O; 1513.8
- fluoro: CC(C)(C)N1CCC(F)CC1=O; CC(C)(C)N1CCC(F)[CH-]C1=O; 1514.5
- carbamoyl: CC(C)(C)N1CCC(C(N)=O)CC1=O; CC(C)(C)N1CCC(C(N)=O)[CH-]C1=O; 1516.6
- formyl: CC(C)(C)N1CCC(C=O)CC1=O; CC(C)(C)N1CCC(C=O)[CH-]C1=O; 1517.4
- acetamido: CC(=O)NC1CCN(C(C)(C)C)C(=O)C1; CC(=O)NC1[CH-]C(=O)N(C(C)(C)C)CC1; 1518.0
- mercapto: CC(C)(C)N1CCC(S)CC1=O; CC(C)(C)N1CCC(S)[CH-]C1=O; 1523.8
- trifluoromethyl: CC(C)(C)N1CCC(C(F)(F)F)CC1=O; CC(C)(C)N1CCC(C(F)(F)F)[CH-]C1=O; 1525.9
- methylthio: CSC1CCN(C(C)(C)C)C(=O)C1; CSC1[CH-]C(=O)N(C(C)(C)C)CC1; 1528.6
- hydroxy: CC(C)(C)N1CCC(O)CC1=O; CC(C)(C)N1CCC(O)[CH-]C1=O; 1533.3
- methoxy: COC1CCN(C(C)(C)C)C(=O)C1; COC1[CH-]C(=O)N(C(C)(C)C)CC1; 1534.5
- acetyl: CC(=O)C1CCN(C(C)(C)C)C(=O)C1; CC(=O)C1[CH-]C(=O)N(C(C)(C)C)CC1; 1536.2
- carboxy: CC(C)(C)N1CCC(C(=O)O)CC1=O; CC(C)(C)N1CCC(C(=O)O)[CH-]C1=O; 1538.1
- methoxycarbonyl: COC(=O)C1CCN(C(C)(C)C)C(=O)C1; COC(=O)C1[CH-]C(=O)N(C(C)(C)C)CC1; 1539.4
- hydroxymethyl: CC(C)(C)N1CCC(CO)CC1=O; CC(C)(C)N1CCC(CO)[CH-]C1=O; 1540.3
- phenyl: CC(C)(C)N1CCC(c2ccccc2)CC1=O; CC(C)(C)N1CCC(c2ccccc2)[CH-]C1=O; 1544.9
- dimethylamino: CN(C)C1CCN(C(C)(C)C)C(=O)C1; CN(C)C1[CH-]C(=O)N(C(C)(C)C)CC1; 1546.1
- aminomethyl: CC(C)(C)N1CCC(CN)CC1=O; CC(C)(C)N1CCC(CN)[CH-]C1=O; 1549.2
- ethynyl: C#CC1CCN(C(C)(C)C)C(=O)C1; C#CC1[CH-]C(=O)N(C(C)(C)C)CC1; 1549.2
- amino: CC(C)(C)N1CCC(N)CC1=O; CC(C)(C)N1CCC(N)[CH-]C1=O; 1549.4
- benzyl: CC(C)(C)N1CCC(Cc2ccccc2)CC1=O; CC(C)(C)N1CCC(Cc2ccccc2)[CH-]C1=O; 1553.0
- tert-butyl: CC(C)(C)C1CCN(C(C)(C)C)C(=O)C1; CC(C)(C)C1[CH-]C(=O)N(C(C)(C)C)CC1; 1556.1
- isopropyl: CC(C)C1CCN(C(C)(C)C)C(=O)C1; CC(C)C1[CH-]C(=O)N(C(C)(C)C)CC1; 1560.3
- cyclopropyl: CC(C)(C)N1CCC(C2CC2)CC1=O; CC(C)(C)N1CCC(C2CC2)[CH-]C1=O; 1561.0
- vinyl: C=CC1CCN(C(C)(C)C)C(=O)C1; C=CC1[CH-]C(=O)N(C(C)(C)C)CC1; 1562.3
- methyl: CC1CCN(C(C)(C)C)C(=O)C1; CC1[CH-]C(=O)N(C(C)(C)C)CC1; 1564.7
- H: CC(C)(C)N1CCCCC1=O; CC(C)(C)N1CCC[CH-]C1=O; 1570.5
- ethyl: CCC1CCN(C(C)(C)C)C(=O)C1; CCC1[CH-]C(=O)N(C(C)(C)C)CC1; 1572.4